## Computed enthalpies of isomers (isolated molecules, 298.15 K)

### C9H17NO (±0.2 kcal/mol)

isomer,enthalpy above the lowest of these (kcal/mol)
CN[C@@H]1CCC[C@H](C(C)=O)C1,0.0
CN[C@@H]1CCC[C@@H](C(C)=O)C1,0.5

### C9H15NO3 (±0.2 kcal/mol)

isomer,enthalpy above the lowest of these (kcal/mol)
CO/C(COC(C)=O)=N/CC1CC1,0.0
CO/C(COC(C)=O)=N\CC1CC1,3.1

### C8H15NO2 (±0.2 kcal/mol)

isomer,enthalpy above the lowest of these (kcal/mol)
CO[C@H]1CC[C@H](C(N)=O)CC1,0.0
CO[C@H]1CC[C@@H](C(N)=O)CC1,1.2

### C6H12BNO3 (±0.5 kcal/mol)

isomer,enthalpy above the lowest of these (kcal/mol)
NC(=O)[C@@H]1CC[C@H](B(O)O)C1,0.0
CC(C)[C@@](O)(C#N)CB(O)O,21.7
CN(C)/C=C/C(=O)CB(O)O,29.8
CN(C)CC(=O)/C=C\B(O)O,44.6
CN(C)[C@@H](C=O)/C=C\B(O)O,51.6
C=CO[C@@H](/C=C\B(O)O)CN,52.8
C=C[C@@H](OC/C=C\N)B(O)O,57.4
O/N=C(\CB(O)O)C1CCC1,66.0